## Computed conformers of C[Si](C)(C)CC(=O)/C=C\C1CCC1 (isolated molecules, atoms numbered as in the SMILES, hydrogens last, machine-learned potential, ±0.4 kJ/mol)

{"conformer": "1", "shape": "C1-Si2-C5-C6 -58°; Si2-C5-C6-O7 -85°; C5-C6-C8-C9 169°; C8-C9-C10-C11 -160°", "relative_energy_kj_per_mol": 0.00}
{"conformer": "2", "shape": "C1-Si2-C5-C6 180°; Si2-C5-C6-O7 86°; C5-C6-C8-C9 -170°; C8-C9-C10-C11 -91°", "relative_energy_kj_per_mol": 0.02}
{"conformer": "3", "shape": "C1-Si2-C5-C6 -174°; Si2-C5-C6-O7 -84°; C5-C6-C8-C9 175°; C8-C9-C10-C11 -169°", "relative_energy_kj_per_mol": 0.24}
{"conformer": "4", "shape": "C1-Si2-C5-C6 174°; Si2-C5-C6-O7 -88°; C5-C6-C8-C9 174°; C8-C9-C10-C11 87°", "relative_energy_kj_per_mol": 0.31}
{"conformer": "5", "shape": "C1-Si2-C5-C6 -71°; Si2-C5-C6-O7 -91°; C5-C6-C8-C9 -171°; C8-C9-C10-C11 178°", "relative_energy_kj_per_mol": 1.11}